## Calculated conformers (gas phase, atoms numbered as in the SMILES, hydrogens last, ±0.4 kJ/mol)

### O=C[C@H](CC(F)F)c1ccc([N+](=O)[O-])cc1

| conformer | shape | relative energy (kJ/mol) |
| --- | --- | --- |
| 1 | O1-C2-C3-C4 5°; C2-C3-C4-C5 68°; C3-C4-C5-F6 175°; C2-C3-C8-C9 -124°; C10-C11-N12-O13 -180° | 0.0 |
| 2 | O1-C2-C3-C4 7°; C2-C3-C4-C5 178°; C3-C4-C5-F6 -176°; C2-C3-C8-C9 56°; C10-C11-N12-O13 1° | 0.5 |
| 3 | O1-C2-C3-C4 27°; C2-C3-C4-C5 83°; C3-C4-C5-F6 65°; C2-C3-C8-C9 -125°; C10-C11-N12-O13 -180° | 4.3 |
| 4 | O1-C2-C3-C4 118°; C2-C3-C4-C5 171°; C3-C4-C5-F6 -178°; C2-C3-C8-C9 59°; C10-C11-N12-O13 -179° | 6.2 |
| 5 | O1-C2-C3-C4 -113°; C2-C3-C4-C5 179°; C3-C4-C5-F6 -178°; C2-C3-C8-C9 68°; C10-C11-N12-O13 180° | 8.9 |

### O=C[C@H](CC1CC1)OC(F)(F)F

| conformer | shape | relative energy (kJ/mol) |
| --- | --- | --- |
| 1 | O1-C2-C3-C4 -58°; C2-C3-C4-C5 -65°; C3-C4-C5-C6 156°; C2-C3-O8-C9 -133°; C3-O8-C9-F10 -58° | 0.0 |
| 2 | O1-C2-C3-C4 -85°; C2-C3-C4-C5 70°; C3-C4-C5-C6 84°; C2-C3-O8-C9 -85°; C3-O8-C9-F10 175° | 0.9 |
| 3 | O1-C2-C3-C4 -39°; C2-C3-C4-C5 -63°; C3-C4-C5-C6 -87°; C2-C3-O8-C9 -137°; C3-O8-C9-F10 62° | 3.0 |
| 4 | O1-C2-C3-C4 -80°; C2-C3-C4-C5 70°; C3-C4-C5-C6 153°; C2-C3-O8-C9 -131°; C3-O8-C9-F10 -178° | 3.2 |
| 5 | O1-C2-C3-C4 114°; C2-C3-C4-C5 171°; C3-C4-C5-C6 -153°; C2-C3-O8-C9 -95°; C3-O8-C9-F10 52° | 4.5 |

### O=C[C@H](C[C@H]1CO1)C(=O)O

| conformer | shape | relative energy (kJ/mol) |
| --- | --- | --- |
| 1 | O1-C2-C3-C4 -7°; C2-C3-C4-C5 166°; C3-C4-C5-C6 -134°; C2-C3-C8-O9 -60°; C3-C8-O10-H18 -178° | 0.0 |
| 2 | O1-C2-C3-C4 162°; C2-C3-C4-C5 153°; C3-C4-C5-C6 -136°; C2-C3-C8-O9 146°; C3-C8-O10-H18 13°; hydrogen bond O10-H···O1 1.79 Å | 2.0 |
| 3 | O1-C2-C3-C4 -11°; C2-C3-C4-C5 -65°; C3-C4-C5-C6 -139°; C2-C3-C8-O9 -160°; C3-C8-O10-H18 175° | 2.8 |
| 4 | O1-C2-C3-C4 -8°; C2-C3-C4-C5 152°; C3-C4-C5-C6 -132°; C2-C3-C8-O9 -8°; C3-C8-O10-H18 180° | 3.2 |
| 5 | O1-C2-C3-C4 -7°; C2-C3-C4-C5 71°; C3-C4-C5-C6 88°; C2-C3-C8-O9 15°; C3-C8-O10-H18 -178° | 4.5 |

### O=C[C@H](C[C@H]1CO1)c1ccc(C(F)(F)F)cc1

| conformer | shape | relative energy (kJ/mol) |
| --- | --- | --- |
| 1 | O1-C2-C3-C4 4°; C2-C3-C4-C5 176°; C3-C4-C5-C6 -135°; C2-C3-C8-C9 -128°; C10-C11-C12-F13 31° | 0.0 |
| 2 | O1-C2-C3-C4 4°; C2-C3-C4-C5 174°; C3-C4-C5-C6 94°; C2-C3-C8-C9 58°; C10-C11-C12-F13 -29° | 5.2 |
| 3 | O1-C2-C3-C4 8°; C2-C3-C4-C5 68°; C3-C4-C5-C6 89°; C2-C3-C8-C9 -123°; C10-C11-C12-F13 33° | 7.0 |
| 4 | O1-C2-C3-C4 -5°; C2-C3-C4-C5 -68°; C3-C4-C5-C6 -151°; C2-C3-C8-C9 -133°; C10-C11-C12-F13 152° | 7.8 |
| 5 | O1-C2-C3-C4 -107°; C2-C3-C4-C5 179°; C3-C4-C5-C6 -138°; C2-C3-C8-C9 -114°; C10-C11-C12-F13 36° | 8.4 |

### O=C[C@H](C[C@@H]1CO1)c1ccc(C(F)(F)F)cc1

| conformer | shape | relative energy (kJ/mol) |
| --- | --- | --- |
| 1 | O1-C2-C3-C4 9°; C2-C3-C4-C5 69°; C3-C4-C5-C6 137°; C2-C3-C8-C9 -123°; C10-C11-C12-F13 -88° | 0.0 |
| 2 | O1-C2-C3-C4 3°; C2-C3-C4-C5 175°; C3-C4-C5-C6 150°; C2-C3-C8-C9 57°; C10-C11-C12-F13 153° | 5.4 |
| 3 | O1-C2-C3-C4 16°; C2-C3-C4-C5 73°; C3-C4-C5-C6 -99°; C2-C3-C8-C9 58°; C10-C11-C12-F13 -90° | 5.6 |
| 4 | O1-C2-C3-C4 -2°; C2-C3-C4-C5 -68°; C3-C4-C5-C6 -91°; C2-C3-C8-C9 -142°; C10-C11-C12-F13 -91° | 6.5 |
| 5 | O1-C2-C3-C4 3°; C2-C3-C4-C5 168°; C3-C4-C5-C6 55°; C2-C3-C8-C9 -119°; C10-C11-C12-F13 30° | 6.7 |

### O=C[C@H](C[C@H]1CO1)c1ccc(Cl)cc1

| conformer | shape | relative energy (kJ/mol) |
| --- | --- | --- |
| 1 | O1-C2-C3-C4 4°; C2-C3-C4-C5 176°; C3-C4-C5-C6 -136°; C2-C3-C8-C9 -127° | 0.0 |
| 2 | O1-C2-C3-C4 4°; C2-C3-C4-C5 174°; C3-C4-C5-C6 94°; C2-C3-C8-C9 58° | 5.0 |
| 3 | O1-C2-C3-C4 8°; C2-C3-C4-C5 68°; C3-C4-C5-C6 89°; C2-C3-C8-C9 -123° | 6.7 |
| 4 | O1-C2-C3-C4 119°; C2-C3-C4-C5 169°; C3-C4-C5-C6 -139°; C2-C3-C8-C9 -125° | 6.9 |
| 5 | O1-C2-C3-C4 35°; C2-C3-C4-C5 67°; C3-C4-C5-C6 -83°; C2-C3-C8-C9 -124° | 7.2 |